# Bonds broken and formed, computed (gas phase, 298.15 K, bond dissociation enthalpies in kJ/mol, from a machine-learned potential, ±2 kJ/mol)

N#CCC(=O)NCCN + chloromethane, CCl → methane, C + N#CCC(=O)NC(Cl)CN; broken H-C in N#CCC(=O)NCCN 388, C-Cl in chloromethane, CCl 350; formed H-C in methane, C 438, C-Cl in N#CCC(=O)NC(Cl)CN 323; ΔH 738 - 761 = -23 kJ/mol

N#CCC(=O)NCF + ammonia, N → N#CC(N)C(=O)NCF + hydrogen, [H][H]; broken C-H in N#CCC(=O)NCF 383, N-H in ammonia, N 449; formed C-N in N#CC(N)C(=O)NCF 315, H-H in hydrogen, [H][H] 435; ΔH 832 - 750 = 82 kJ/mol

N#CCC(=O)NCS + hydrogen bromide, Br → SCBr + N#CCC(N)=O; broken C-N in N#CCC(=O)NCS 391, Br-H in hydrogen bromide, Br 365; formed C-Br in SCBr 261, N-H in N#CCC(N)=O 483; ΔH 756 - 744 = 12 kJ/mol

N#CCC(=O)NC[N+](=O)[O-] + hydrogen fluoride, F → N#CCC(=O)F + NC[N+](=O)[O-]; broken C-N in N#CCC(=O)NC[N+](=O)[O-] 413, F-H in hydrogen fluoride, F 570; formed C-F in N#CCC(=O)F 500, N-H in NC[N+](=O)[O-] 425; ΔH 983 - 925 = 58 kJ/mol